## Computed deprotonation enthalpies of CC(=O)Nc1ccc2ccc(C(F)(F)F)nc2c1 (isolated molecules, 298.15 K, machine-learned potential, ±0.03 eV)

{"ion_formed": "CC(=O)[N-]c1ccc2ccc(C(F)(F)F)nc2c1", "atom": "N", "deprotonation_enthalpy_ev": 14.663}
{"ion_formed": "[CH2-]C(=O)Nc1ccc2ccc(C(F)(F)F)nc2c1", "atom": "C", "deprotonation_enthalpy_ev": 15.454}